## Reaction thermochemistry (computed, gas phase, 298.15 K, machine-learned potential, ±0.04 eV)

{"reaction": "CNC(=O)c1cccc([N+](=O)[O-])c1 + ClCl ⇌ CNC(=O)c1cc([N+](=O)[O-])ccc1Cl + Cl", "reaction_enthalpy_ev": -1.106, "gibbs_energy_of_reaction_ev": -1.079}
{"reaction": "COC(=O)CNC(=O)c1cccc(C(=O)O)c1 + O[N+](=O)[O-] ⇌ COC(=O)CNC(=O)c1cccc(C(=O)O)c1[N+](=O)[O-] + O", "reaction_enthalpy_ev": -0.828, "gibbs_energy_of_reaction_ev": -0.741}
{"reaction": "COC(=O)CNC(=O)c1cccc(C(=O)OC)c1 + O ⇌ CO + COC(=O)CNC(=O)c1cccc(C(=O)O)c1", "reaction_enthalpy_ev": 0.219, "gibbs_energy_of_reaction_ev": 0.163}
{"reaction": "COC(=O)CNC(=O)c1cccc(C(C)(C)C)c1 + O ⇌ CC(C)(C)c1cccc(C(=O)O)c1 + COC(=O)CN", "reaction_enthalpy_ev": 0.231, "gibbs_energy_of_reaction_ev": 0.135}